Calculated positions (Å), displacements from the relaxed shape (Å), forces (kcal/mol/Å, ±0.2) and work on the way back, half of force times distance (kcal/mol), a distorted molecule. Atoms in the order of the SMILES, hydrogens last

# C=C(C)Cc1cccc(-c2cccs2)c1

atom x y z dx dy dz Fx Fy Fz work
C1 -2.162 2.719 0.774 -0.050 0.008 -0.148 161.6 -4.5 317.6 27.6
C2 -1.912 1.556 1.563 -0.010 0.013 0.032 -58.5 45.6 -100.6 1.0
C3 -1.214 1.523 2.882 -0.039 0.090 0.046 112.8 19.7 -142.5 4.6
C4 -2.447 0.174 0.827 -0.069 -0.071 -0.101 96.4 23.2 138.5 11.1
C5 -1.110 -0.635 0.565 0.123 0.044 -0.019 -179.1 -70.2 119.9 13.7
C6 -1.143 -1.886 1.221 -0.062 0.027 0.010 84.4 -51.6 -53.3 3.6
C7 -0.081 -2.865 0.808 -0.065 -0.122 -0.070 -28.6 95.9 18.5 5.6
C8 0.929 -2.365 -0.007 0.019 -0.017 0.070 36.4 -4.6 -58.6 1.7
C9 0.814 -1.124 -0.782 0.039 -0.012 -0.064 -59.4 -98.6 129.3 4.7
C10 1.738 -0.626 -1.611 -0.007 0.039 0.111 92.2 4.2 -104.6 6.0
C11 2.126 0.656 -1.932 0.047 0.034 0.131 -4.7 -35.5 1.2 0.6
C12 3.086 0.655 -2.923 0.026 -0.037 0.163 64.4 67.5 -77.1 6.7
C13 3.525 -0.559 -3.483 0.067 -0.015 0.027 -126.8 72.2 137.6 2.9
S14 2.618 -1.751 -2.739 -0.023 0.039 -0.067 -23.9 -15.4 36.9 1.3
C15 -0.265 -0.418 -0.359 0.038 -0.125 0.020 56.6 156.8 -154.8 10.3
H16 -2.590 2.764 -0.031 0.054 -0.002 -0.012 -105.2 8.0 -199.4 1.7
H17 -1.765 3.769 1.365 0.000 0.129 0.010 -29.3 -65.2 -49.3 4.5
H18 -0.783 2.452 3.177 0.056 0.046 -0.010 -4.1 17.1 6.8 -0.2
H19 -1.710 1.046 3.539 0.115 0.050 -0.059 -86.2 -68.5 115.1 10.1
H20 -0.317 0.841 2.666 -0.008 0.064 -0.076 -20.0 18.5 11.4 -0.2
H21 -3.040 -0.314 1.683 -0.001 -0.052 0.047 16.6 5.9 -38.5 1.1
H22 -3.033 0.458 0.050 -0.071 0.000 0.018 -33.9 11.4 -58.0 -0.7
H23 -1.902 -2.282 1.845 -0.103 -0.058 -0.114 -16.4 6.3 13.1 0.1
H24 0.007 -3.769 1.333 -0.091 -0.071 -0.038 2.5 -26.3 7.5 -0.7
H25 1.869 -2.922 -0.300 0.121 0.067 0.016 -29.1 2.9 18.3 1.5
H26 1.732 1.526 -1.487 0.080 0.040 0.089 -6.3 17.1 10.9 -0.6
H27 3.465 1.686 -3.377 0.008 0.073 0.105 -14.8 -54.1 26.4 0.6
H28 4.147 -0.757 -4.176 -0.037 0.030 0.093 98.0 -25.0 -108.5 7.2
H29 -0.415 0.618 -0.988 0.015 -0.040 -0.107 4.3 -52.9 36.0 0.8

Sum of the work: 126.5 kcal/mol. Energy above the relaxed shape: 125.0 kcal/mol